**Effects of one substituent (computed, isolated molecules, 298.15 K, from a machine-learned potential, ±2 kJ/mol)**

Bond dissociation enthalpy:

| substituent | molecule | product | bond dissociation enthalpy (kJ/mol) |
| --- | --- | --- | --- |
| dimethylamino | CN(C)c1ccc(CN)[nH]1 | CN(C)c1c[c]c(CN)[nH]1 + [H] | 497.0 |
| isopropyl | CC(C)c1ccc(CN)[nH]1 | CC(C)c1c[c]c(CN)[nH]1 + [H] | 498.2 |
| aminomethyl | NCc1ccc(CN)[nH]1 | NCc1[c]cc(CN)[nH]1 + [H] | 498.2 |
| methyl | Cc1ccc(CN)[nH]1 | Cc1c[c]c(CN)[nH]1 + [H] | 498.3 |
| H | NCc1ccc[nH]1 | NCc1[c]cc[nH]1 + [H] | 498.7 |
| phenyl | NCc1ccc(-c2ccccc2)[nH]1 | NCc1[c]cc(-c2ccccc2)[nH]1 + [H] | 499.1 |
| propynyl | CC#Cc1ccc(CN)[nH]1 | CC#Cc1c[c]c(CN)[nH]1 + [H] | 499.2 |
| chloro | NCc1ccc(Cl)[nH]1 | NCc1[c]cc(Cl)[nH]1 + [H] | 499.2 |
| vinyl | C=Cc1ccc(CN)[nH]1 | C=Cc1c[c]c(CN)[nH]1 + [H] | 499.5 |
| methoxycarbonyl | COC(=O)c1ccc(CN)[nH]1 | COC(=O)c1c[c]c(CN)[nH]1 + [H] | 499.5 |
| ethynyl | C#Cc1ccc(CN)[nH]1 | C#Cc1c[c]c(CN)[nH]1 + [H] | 499.8 |
| formyl | NCc1ccc(C=O)[nH]1 | NCc1[c]cc(C=O)[nH]1 + [H] | 499.9 |

Deprotonation enthalpy:

| substituent | molecule | product | deprotonation enthalpy (kJ/mol) |
| --- | --- | --- | --- |
| nitro | C=CN1CC([N+](=O)[O-])CC1=O | C=CN1C[C-]([N+](=O)[O-])CC1=O | 1425.4 |
| formyl | C=CN1CC(C=O)CC1=O | C=CN1C[C-](C=O)CC1=O | 1467.4 |
| acetyl | C=CN1CC(C(C)=O)CC1=O | C=CN1C[C-](C(C)=O)CC1=O | 1477.6 |
| carboxy | C=CN1CC(C(=O)O)CC1=O | C=CN1C[C-](C(=O)O)CC1=O | 1481.9 |
| methylsulfonyl | C=CN1CC(S(C)(=O)=O)CC1=O | C=CN1C[C-](S(C)(=O)=O)CC1=O | 1490.1 |
| methoxycarbonyl | C=CN1CC(C(=O)OC)CC1=O | C=CN1C[C-](C(=O)OC)CC1=O | 1494.9 |
| cyano | C=CN1CC(C#N)CC1=O | C=CN1C[C-](C#N)CC1=O | 1507.0 |
| carbamoyl | C=CN1CC(C(N)=O)CC1=O | C=CN1C[C-](C(N)=O)CC1=O | 1508.4 |

Proton affinity:

| substituent | molecule | product | proton affinity (kJ/mol) |
| --- | --- | --- | --- |
| trifluoromethyl | O=C(O)COC(=O)C(O)C(F)(F)F | O=C(O)C[OH+]C(=O)C(O)C(F)(F)F | 707.5 |
| nitro | O=C(O)COC(=O)C(O)[N+](=O)[O-] | O=C(O)C[OH+]C(=O)C(O)[N+](=O)[O-] | 717.8 |
| bromo | O=C(O)COC(=O)C(O)Br | O=C(O)C[OH+]C(=O)C(O)Br | 739.5 |
| mercapto | O=C(O)COC(=O)C(O)S | O=C(O)C[OH+]C(=O)C(O)S | 750.3 |
| methylsulfonyl | CS(=O)(=O)C(O)C(=O)OCC(=O)O | CS(=O)(=O)C(O)C(=O)[OH+]CC(=O)O | 757.6 |
| carboxy | O=C(O)COC(=O)C(O)C(=O)O | O=C(O)C[OH+]C(=O)C(O)C(=O)O | 759.8 |
| methylthio | CSC(O)C(=O)OCC(=O)O | CSC(O)C(=O)[OH+]CC(=O)O | 764.0 |
| methyl | CC(O)C(=O)OCC(=O)O | CC(O)C(=O)[OH+]CC(=O)O | 769.2 |
| vinyl | C=CC(O)C(=O)OCC(=O)O | C=CC(O)C(=O)[OH+]CC(=O)O | 771.9 |
| amino | NC(O)C(=O)OCC(=O)O | NC(O)C(=O)[OH+]CC(=O)O | 776.8 |
| cyclopropyl | O=C(O)COC(=O)C(O)C1CC1 | O=C(O)C[OH+]C(=O)C(O)C1CC1 | 781.6 |
| benzyl | O=C(O)COC(=O)C(O)Cc1ccccc1 | O=C(O)C[OH+]C(=O)C(O)Cc1ccccc1 | 786.1 |